Conformers (calculated, gas phase, atoms numbered as in the SMILES, hydrogens last, from a machine-learned potential, ±0.4 kJ/mol)

O/N=C/C#Cc1nnno1

conformer	shape	energy above the lowest (kJ/mol)
1	H11-O1-N2-C3 180°	0.0
2	H11-O1-N2-C3 180°	2.8

O/N=C/C(=C(/Sc1nnsn1)c1ccsc1Cl)n1ncnn1

conformer	shape	energy above the lowest (kJ/mol)
1	H23-O1-N2-C3 -179°; N2-C3-C4-C5 171°; C4-C5-S6-C7 -47°; C5-S6-C7-N8 136°; C4-C5-C12-C13 129°	0.0
2	H23-O1-N2-C3 -178°; N2-C3-C4-C5 40°; C4-C5-S6-C7 -124°; C5-S6-C7-N8 -166°; C4-C5-C12-C13 -131°	6.7
3	H23-O1-N2-C3 -179°; N2-C3-C4-C5 40°; C4-C5-S6-C7 -123°; C5-S6-C7-N8 16°; C4-C5-C12-C13 -132°	8.0
4	H23-O1-N2-C3 -177°; N2-C3-C4-C5 40°; C4-C5-S6-C7 36°; C5-S6-C7-N8 25°; C4-C5-C12-C13 -126°	10.5
5	H23-O1-N2-C3 179°; N2-C3-C4-C5 -32°; C4-C5-S6-C7 100°; C5-S6-C7-N8 0°; C4-C5-C12-C13 -67°	12.7

O/N=C/C(=C(\Sc1nnsn1)c1ccsc1Cl)n1ncnn1

conformer	shape	energy above the lowest (kJ/mol)
1	H23-O1-N2-C3 -179°; N2-C3-C4-C5 169°; C4-C5-S6-C7 138°; C5-S6-C7-N8 -35°; C4-C5-C12-C13 -54°	0.0
2	H23-O1-N2-C3 178°; N2-C3-C4-C5 -15°; C4-C5-S6-C7 -164°; C5-S6-C7-N8 61°; C4-C5-C12-C13 75°	5.9
3	H23-O1-N2-C3 178°; N2-C3-C4-C5 -44°; C4-C5-S6-C7 122°; C5-S6-C7-N8 168°; C4-C5-C12-C13 132°	8.8
4	H23-O1-N2-C3 -178°; N2-C3-C4-C5 39°; C4-C5-S6-C7 46°; C5-S6-C7-N8 -176°; C4-C5-C12-C13 -132°	12.8
5	H23-O1-N2-C3 -180°; N2-C3-C4-C5 -28°; C4-C5-S6-C7 81°; C5-S6-C7-N8 -167°; C4-C5-C12-C13 -57°	14.1

O/N=C\C(=C(/Sc1nnsn1)c1ccsc1Cl)n1ncnn1

conformer	shape	energy above the lowest (kJ/mol)
1	H23-O1-N2-C3 180°; N2-C3-C4-C5 -65°; C4-C5-S6-C7 -138°; C5-S6-C7-N8 37°; C4-C5-C12-C13 -129°	0.0
2	H23-O1-N2-C3 -180°; N2-C3-C4-C5 67°; C4-C5-S6-C7 135°; C5-S6-C7-N8 -34°; C4-C5-C12-C13 130°	0.4
3	H23-O1-N2-C3 176°; N2-C3-C4-C5 135°; C4-C5-S6-C7 -59°; C5-S6-C7-N8 165°; C4-C5-C12-C13 130°	0.7
4	H23-O1-N2-C3 177°; N2-C3-C4-C5 55°; C4-C5-S6-C7 -127°; C5-S6-C7-N8 -168°; C4-C5-C12-C13 55°	5.1
5	H23-O1-N2-C3 -178°; N2-C3-C4-C5 -135°; C4-C5-S6-C7 87°; C5-S6-C7-N8 -179°; C4-C5-C12-C13 -87°	9.0

O/N=C\C(=C(\Sc1nnsn1)c1ccsc1Cl)n1ncnn1

conformer	shape	energy above the lowest (kJ/mol)
1	H23-O1-N2-C3 -176°; N2-C3-C4-C5 -48°; C4-C5-S6-C7 -38°; C5-S6-C7-N8 164°; C4-C5-C12-C13 130°	0.0
2	H23-O1-N2-C3 177°; N2-C3-C4-C5 136°; C4-C5-S6-C7 -40°; C5-S6-C7-N8 -27°; C4-C5-C12-C13 -59°	3.7
3	H23-O1-N2-C3 -177°; N2-C3-C4-C5 -51°; C4-C5-S6-C7 99°; C5-S6-C7-N8 0°; C4-C5-C12-C13 -56°	5.2

O/N=C\C(=C\C(F)F)c1nnon1

conformer	shape	energy above the lowest (kJ/mol)
1	H14-O1-N2-C3 178°; N2-C3-C4-C5 144°; C4-C5-C6-F7 113°; C3-C4-C9-N10 -40°	0.0
2	H14-O1-N2-C3 -179°; N2-C3-C4-C5 -2°; C4-C5-C6-F7 104°; C3-C4-C9-N10 -30°	0.7
3	H14-O1-N2-C3 179°; N2-C3-C4-C5 138°; C4-C5-C6-F7 121°; C3-C4-C9-N10 139°	3.1
4	H14-O1-N2-C3 -178°; N2-C3-C4-C5 -13°; C4-C5-C6-F7 72°; C3-C4-C9-N10 14°	3.7
5	H14-O1-N2-C3 -178°; N2-C3-C4-C5 -135°; C4-C5-C6-F7 175°; C3-C4-C9-N10 -144°	5.1